## Conformers, calculated (gas phase, atoms numbered as in the SMILES, hydrogens last, machine-learned potential, ±0.004 eV)

### C=C(C)/C=C\[C@@H]1C[C@H]1C=O

| conformer | shape | relative energy (eV) |
| --- | --- | --- |
| 1 | C1-C2-C4-C5 180°; C4-C5-C6-C7 -154°; C7-C8-C9-O10 29° | 0.000 |
| 2 | C1-C2-C4-C5 -43°; C4-C5-C6-C7 -162°; C7-C8-C9-O10 27° | 0.010 |
| 3 | C1-C2-C4-C5 46°; C4-C5-C6-C7 -140°; C7-C8-C9-O10 27° | 0.021 |
| 4 | C1-C2-C4-C5 37°; C4-C5-C6-C7 125°; C7-C8-C9-O10 32° | 0.069 |
| 5 | C1-C2-C4-C5 -41°; C4-C5-C6-C7 -48°; C7-C8-C9-O10 32° | 0.097 |

### C/N=C(/CC(C)=O)CC(=O)OC

| conformer | shape | relative energy (eV) |
| --- | --- | --- |
| 1 | N2-C3-C4-C5 116°; C3-C4-C5-C6 -88°; N2-C3-C8-C9 -86°; C3-C8-C9-O10 14°; C8-C9-O11-C12 178° | 0.000 |
| 2 | N2-C3-C4-C5 -121°; C3-C4-C5-C6 -173°; N2-C3-C8-C9 179°; C3-C8-C9-O10 44°; C8-C9-O11-C12 180° | 0.010 |
| 3 | N2-C3-C4-C5 -113°; C3-C4-C5-C6 172°; N2-C3-C8-C9 -100°; C3-C8-C9-O10 -29°; C8-C9-O11-C12 178° | 0.039 |
| 4 | N2-C3-C4-C5 112°; C3-C4-C5-C6 -171°; N2-C3-C8-C9 99°; C3-C8-C9-O10 23°; C8-C9-O11-C12 -178° | 0.041 |

### C/N=C(\CC(C)=O)CC(=O)OC

| conformer | shape | relative energy (eV) |
| --- | --- | --- |
| 1 | N2-C3-C4-C5 90°; C3-C4-C5-C6 157°; N2-C3-C8-C9 -123°; C3-C8-C9-O10 -78°; C8-C9-O11-C12 -173° | 0.000 |
| 2 | N2-C3-C4-C5 166°; C3-C4-C5-C6 142°; N2-C3-C8-C9 124°; C3-C8-C9-O10 10°; C8-C9-O11-C12 -179° | 0.010 |
| 3 | N2-C3-C4-C5 93°; C3-C4-C5-C6 -167°; N2-C3-C8-C9 116°; C3-C8-C9-O10 12°; C8-C9-O11-C12 -179° | 0.047 |
| 4 | N2-C3-C4-C5 126°; C3-C4-C5-C6 -90°; N2-C3-C8-C9 -97°; C3-C8-C9-O10 7°; C8-C9-O11-C12 179° | 0.049 |
| 5 | N2-C3-C4-C5 109°; C3-C4-C5-C6 -89°; N2-C3-C8-C9 108°; C3-C8-C9-O10 4°; C8-C9-O11-C12 -180° | 0.061 |

### CS(=O)(=O)[C@@H]1C(=O)N[C@@H]1c1cccs1

| conformer | shape | relative energy (eV) |
| --- | --- | --- |
| 1 | C1-S2-C5-C6 -73°; N8-C9-C10-C11 -23° | 0.000 |
| 2 | C1-S2-C5-C6 -68°; N8-C9-C10-C11 175° | 0.009 |
| 3 | C1-S2-C5-C6 41°; N8-C9-C10-C11 -179° | 0.045 |
| 4 | C1-S2-C5-C6 161°; N8-C9-C10-C11 -31° | 0.085 |